Calculated geometry (isolated molecules, Å, at the energy minimum)

**FC(F)(F)Cc1snc2c(Cl)nncc12, C7H3ClF3N3S**

18
FC(F)(F)Cc1snc2c(Cl)nncc12
N 1.62 -1.48 1.43
N 0.56 2.50 1.33
C 0.53 0.30 0.36
C -2.01 -0.80 -1.57
C -0.52 -0.67 -1.81
F -2.32 -1.96 -0.99
H -0.41 2.13 -0.41
H -0.36 0.27 -2.32
C 1.66 0.78 2.44
C 0.26 -0.72 -0.54
F -2.47 0.18 -0.78
H -0.24 -1.48 -2.48
F -2.68 -0.73 -2.72
C 1.30 -0.18 1.44
Cl 2.59 0.27 3.78
S 0.98 -2.12 0.08
C 0.19 1.69 0.37
N 1.31 2.03 2.38

Rotational constants (GHz): 1.037, 0.285, 0.241

**C#C[C@@H](Br)C[Si](C)(C)C, C7H13BrSi**

22
C#C[C@@H](Br)C[Si](C)(C)C
C 0.57 -1.02 -1.59
H 1.49 1.80 1.11
H -0.38 2.86 -1.18
C -1.32 0.24 0.46
H 1.43 -0.87 -2.25
C -1.47 -1.16 1.02
H 2.56 1.21 -0.16
C 1.70 0.95 0.47
Br -3.19 -1.35 1.96
H -0.99 1.73 -2.39
H 1.27 -2.11 3.34
H -1.34 0.96 1.28
C 0.49 -1.84 2.68
H -0.28 -1.30 -2.21
H -1.55 -1.89 0.22
H -2.19 0.45 -0.16
C -0.14 1.95 -1.74
H 0.80 -1.87 -0.94
H 0.72 2.17 -2.37
Si 0.23 0.52 -0.60
C -0.41 -1.54 1.93
H 1.99 0.11 1.10

Rotational constants (GHz): 1.545, 0.469, 0.409

**C[C@@H]1CCCCC[C@H]1O, C8H16O**

25
C[C@@H]1CCCCC[C@H]1O
H 1.68 1.48 -1.04
C 0.59 -0.20 -2.57
O -1.56 -1.60 -1.08
H -0.55 1.82 2.57
H -1.86 0.30 1.01
H -0.28 2.35 0.24
H -1.52 -0.35 2.60
C 0.10 0.05 -1.14
H 1.87 0.19 0.11
H -0.92 -2.19 1.31
H -1.80 -2.48 -0.78
C 1.13 0.86 -0.34
C -1.05 -0.06 1.65
C 0.51 1.77 0.72
H 0.76 0.65 2.54
H 1.26 2.49 1.05
H 0.62 -1.39 1.44
H 1.54 -0.73 -2.55
H 0.44 -2.03 -0.79
C -0.07 1.07 1.94
C -0.29 -1.27 -0.50
H -0.82 0.64 -1.20
C -0.38 -1.28 1.03
H 0.72 0.73 -3.10
H -0.13 -0.81 -3.11

Rotational constants (GHz): 2.113, 1.485, 0.990

**NS(=O)(=O)[C@@H]1[C@@H](B(O)O)CCC[C@@H]1Cl, C6H13BClNO4S**

27
NS(=O)(=O)[C@@H]1[C@@H](B(O)O)CCC[C@@H]1Cl
B 1.94 0.06 -0.81
H 0.75 -0.96 0.73
C 0.72 0.00 0.21
H 3.26 -1.06 -1.76
H -0.71 1.07 -0.99
O 0.20 -0.49 -2.87
H -0.77 -2.90 -0.77
N -0.21 -2.47 -1.50
H 0.78 2.09 0.75
H -0.31 0.12 2.82
H -1.85 2.03 1.00
C -0.63 0.09 -0.51
C -1.72 1.07 1.51
O 2.32 1.28 -1.28
H 3.00 1.28 -1.95
C -0.38 1.04 2.24
H -2.55 0.96 2.21
C 0.78 1.12 1.26
H -2.75 0.06 -0.12
H -0.34 1.87 2.94
C -1.82 -0.01 0.44
O -2.13 -1.13 -2.26
H 1.73 1.06 1.80
H 0.79 -2.47 -1.30
O 2.57 -1.12 -1.09
Cl -1.90 -1.63 1.23
S -0.75 -1.00 -1.93

Rotational constants (GHz): 0.683, 0.564, 0.391

**NS(=O)(=O)[C@@H]1[C@H](Cl)CCC[C@@H]1B(O)O, C6H13BClNO4S**

27
NS(=O)(=O)[C@@H]1[C@H](Cl)CCC[C@@H]1B(O)O
H -0.35 2.06 -1.44
H -2.48 0.88 -1.23
H 0.18 -2.03 -0.42
B 0.83 -1.04 1.36
H 0.97 -0.93 3.28
H -0.44 -0.30 -1.88
C -2.22 0.16 0.78
C -1.61 -1.19 0.40
O 0.30 -0.87 2.60
H -3.29 0.04 0.95
H 2.86 0.61 0.21
C -1.99 1.19 -0.31
H -2.40 2.16 -0.03
H -1.79 0.50 1.72
H 2.51 1.97 -0.71
S 1.77 0.10 -1.66
N 2.75 0.99 -0.72
H 2.44 -1.53 0.36
O 1.64 0.82 -2.89
C -0.51 1.36 -0.62
C -0.11 -1.09 0.08
C 0.10 0.00 -0.98
H -2.13 -1.57 -0.49
O 2.18 -1.26 1.25
Cl 0.28 2.12 0.82
H -1.77 -1.91 1.20
O 2.28 -1.23 -1.62

Rotational constants (GHz): 0.740, 0.529, 0.450

**NS(=O)(=O)[C@H]1[C@@H](B(O)O)CCC[C@@H]1Cl, C6H13BClNO4S**

27
NS(=O)(=O)[C@H]1[C@@H](B(O)O)CCC[C@@H]1Cl
S 0.65 0.11 2.13
H 2.97 0.30 0.73
H -0.92 1.27 0.84
Cl -2.35 -1.15 1.61
O 1.81 -1.19 -1.81
H -0.76 1.88 -1.65
H 2.61 -1.71 -1.86
O 0.92 -1.29 2.21
H -1.69 0.08 -3.02
O 1.73 1.05 2.16
H -0.49 -1.06 -2.40
H 0.18 1.07 4.05
N -0.35 0.59 3.34
C -0.30 0.39 0.63
C -1.20 -0.79 0.28
H -0.93 -0.16 3.69
H -0.59 -1.69 0.17
H -2.63 -1.36 -1.19
C -1.08 -0.18 -2.15
C -2.00 -0.50 -0.97
C -0.16 0.98 -1.80
H 0.52 1.18 -2.63
B 1.88 -0.30 -0.77
C 0.67 0.72 -0.53
H 1.15 1.66 -0.25
H -2.66 0.35 -0.77
O 3.02 -0.28 -0.04

Rotational constants (GHz): 0.662, 0.585, 0.378